Conformers, computed (isolated molecules, atoms numbered as in the SMILES, hydrogens last, from a machine-learned potential, ±0.1 kcal/mol)

**N[C@@H]1CC[C@H](S)C1=O**

conformer	shape	relative energy (kcal/mol)
1	H9-N1-C2-C3 58°; C4-C5-S6-H17 -163°	0.00
2	H9-N1-C2-C3 152°; C4-C5-S6-H17 -161°	0.45
3	H9-N1-C2-C3 171°; C4-C5-S6-H17 -156°	1.68
4	H9-N1-C2-C3 58°; C4-C5-S6-H17 52°	2.11
5	H9-N1-C2-C3 69°; C4-C5-S6-H17 -160°	2.62

17
N[C@@H]1CC[C@H](S)C1=O conformer 1, 0.00 kcal/mol
N -1.004 -1.057 1.840
C 0.018 -0.367 1.083
C -0.328 1.068 0.703
C 0.648 1.384 -0.437
C 0.704 0.096 -1.263
S -0.660 0.105 -2.469
C 0.409 -1.005 -0.251
O 0.445 -2.190 -0.472
H -1.864 -1.072 1.304
H -0.733 -2.025 1.963
H 0.938 -0.354 1.679
H -1.356 1.107 0.340
H -0.238 1.753 1.542
H 1.641 1.584 -0.030
H 0.353 2.250 -1.026
H 1.646 -0.069 -1.780
H -0.621 -1.208 -2.728

17
N[C@@H]1CC[C@H](S)C1=O conformer 2, 0.45 kcal/mol
N -1.739 -1.337 0.687
C -0.924 -0.543 -0.204
C 0.456 -1.100 -0.539
C 1.232 0.143 -0.993
C 0.785 1.243 -0.024
S 1.864 1.222 1.441
C -0.608 0.809 0.413
O -1.339 1.419 1.154
H -2.371 -0.725 1.190
H -2.297 -2.008 0.180
H -1.425 -0.292 -1.154
H 0.891 -1.519 0.367
H 0.426 -1.876 -1.301
H 0.938 0.422 -2.007
H 2.310 -0.003 -0.991
H 0.774 2.242 -0.452
H 1.028 1.902 2.235

17
N[C@@H]1CC[C@H](S)C1=O conformer 3, 1.68 kcal/mol
N 1.819 -0.925 0.606
C 1.217 0.030 -0.325
C 0.670 1.246 0.413
C -0.759 0.844 0.814
C -1.269 0.102 -0.420
S -2.622 -1.046 -0.092
C -0.025 -0.583 -0.982
O -0.024 -1.494 -1.771
H 2.044 -1.781 0.113
H 1.155 -1.178 1.329
H 1.959 0.280 -1.081
H 0.629 2.099 -0.266
H 1.296 1.514 1.261
H -1.380 1.697 1.078
H -0.747 0.166 1.670
H -1.581 0.830 -1.175
H -2.382 -1.803 -1.171

17
N[C@@H]1CC[C@H](S)C1=O conformer 4, 2.11 kcal/mol
N -1.194 2.027 -0.617
C -0.818 0.631 -0.626
C -1.003 -0.091 0.702
C -0.146 -1.351 0.540
C 1.121 -0.869 -0.174
S 2.376 -0.188 0.961
C 0.639 0.334 -0.988
O 1.308 0.973 -1.761
H -0.656 2.516 0.088
H -0.945 2.450 -1.504
H -1.419 0.117 -1.386
H -0.607 0.529 1.509
H -2.046 -0.308 0.917
H -0.662 -2.064 -0.108
H 0.065 -1.850 1.482
H 1.587 -1.612 -0.816
H 2.400 -1.246 1.780

**N[C@@H]1CC[C@@H](c2ccccc2)C1=O**

conformer	shape	relative energy (kcal/mol)
1	H14-N1-C2-C3 154°; C4-C5-C6-C7 -115°	0.00
2	H14-N1-C2-C3 -89°; C4-C5-C6-C7 -5°	0.07
3	H14-N1-C2-C3 173°; C4-C5-C6-C7 175°	0.29
4	H14-N1-C2-C3 171°; C4-C5-C6-C7 -176°	1.44
5	H14-N1-C2-C3 168°; C4-C5-C6-C7 112°	2.02